Computed positions (Å), relaxed molecules. Atoms in the order of the SMILES, hydrogens last

## CC(C)(C)[C@H]1C(=O)OC[C@@H]1C(N)=O

Bonds of each atom but hydrogen, with their lengths:
C1: C2 1.529, H14 1.091, H15 1.087, H16 1.091
C2: C1 1.529, C3 1.528, C4 1.528, C5 1.542
C3: C2 1.528, H17 1.091, H18 1.090, H19 1.091
C4: C2 1.528, H20 1.088, H21 1.091, H22 1.092
C5: C2 1.542, C6 1.523, C10 1.527, H23 1.096
C6: C5 1.523, O7 1.195, O8 1.359
O7: C6 1.195
O8: C6 1.359, C9 1.430
C9: O8 1.430, C10 1.532, H24 1.086, H25 1.089
C10: C5 1.527, C9 1.532, C11 1.517, H26 1.090
C11: C10 1.517, N12 1.356, O13 1.215
N12: C11 1.356, H27 1.004, H28 1.001
O13: C11 1.215

Angles: C1–C2–C3 108°, C1–C2–C4 109°, C1–C2–C5 109°, C3–C2–C4 109°, C3–C2–C5 109°, C4–C2–C5 111°, C2–C5–C6 115°, C2–C5–C10 117°, C6–C5–C10 103°, C5–C6–O7 129°, C5–C6–O8 110°, O7–C6–O8 121°, C6–O8–C9 110°, O8–C9–C10 106°, C5–C10–C9 102°, C5–C10–C11 114°, C9–C10–C11 110°, C10–C11–N12 115°, C10–C11–O13 122°, N12–C11–O13 123°

28
CC(C)(C)[C@H]1C(=O)OC[C@@H]1C(N)=O
C -1.485 1.423 -1.626
C -0.824 0.214 -0.963
C 0.284 -0.297 -1.883
C -1.864 -0.888 -0.763
C -0.202 0.649 0.379
C -1.209 0.984 1.471
O -2.284 1.496 1.370
O -0.716 0.610 2.681
C 0.609 0.092 2.537
C 0.722 -0.349 1.074
C 2.166 -0.261 0.616
N 2.826 -1.444 0.549
O 2.703 0.803 0.382
H -0.748 2.205 -1.815
H -2.273 1.834 -1.000
H -1.916 1.128 -2.584
H 0.734 -1.217 -1.506
H -0.129 -0.513 -2.868
H 1.075 0.446 -1.999
H -2.700 -0.539 -0.160
H -2.252 -1.204 -1.732
H -1.434 -1.770 -0.283
H 0.385 1.560 0.214
H 0.727 -0.721 3.248
H 1.326 0.883 2.753
H 0.338 -1.364 0.967
H 3.784 -1.441 0.250
H 2.358 -2.318 0.688

## CP(C)/C=C/OCC=O

Bonds of each atom but hydrogen, with their lengths:
C1: P2 1.838, H10 1.089, H11 1.089, H12 1.091
P2: C1 1.838, C3 1.839, C4 1.808
C3: P2 1.839, H13 1.091, H14 1.089, H15 1.090
C4: P2 1.808, C5 1.339, H16 1.085
C5: C4 1.339, O6 1.355, H17 1.082
O6: C5 1.355, C7 1.412
C7: O6 1.412, C8 1.516, H18 1.091, H19 1.089
C8: C7 1.516, O9 1.203, H20 1.104
O9: C8 1.203

Angles: C1–P2–C3 98°, C1–P2–C4 99°, C3–P2–C4 100°, P2–C4–C5 119°, C4–C5–O6 128°, C5–O6–C7 116°, O6–C7–C8 112°, C7–C8–O9 123°

20
CP(C)/C=C/OCC=O
C 1.852 -1.624 -0.779
P 1.788 -0.431 0.618
C 1.257 -1.592 1.941
C 0.201 0.357 0.257
C 0.136 1.694 0.221
O -0.944 2.472 -0.035
C -2.144 1.779 -0.308
C -2.096 1.090 -1.657
O -2.890 0.248 -1.986
H 2.686 -2.309 -0.631
H 2.016 -1.084 -1.710
H 0.931 -2.202 -0.863
H 0.379 -2.169 1.647
H 1.030 -1.031 2.846
H 2.073 -2.279 2.163
H -0.671 -0.262 0.071
H 1.007 2.309 0.406
H -2.386 1.056 0.473
H -2.927 2.535 -0.342
H -1.295 1.440 -2.332

## FC(F)[C@H]1CC[C@H](Br)C1

Bonds of each atom but hydrogen, with their lengths:
F1: C2 1.365
C2: F1 1.365, F3 1.360, C4 1.504, H10 1.090
F3: C2 1.360
C4: C2 1.504, C5 1.549, C9 1.542, H11 1.090
C5: C4 1.549, C6 1.531, H12 1.087, H13 1.088
C6: C5 1.531, C7 1.518, H14 1.092, H15 1.088
C7: C6 1.518, Br8 1.966, C9 1.519, H16 1.085
Br8: C7 1.966
C9: C4 1.542, C7 1.519, H17 1.091, H18 1.085

Angles: F1–C2–F3 107°, F1–C2–C4 111°, F3–C2–C4 111°, C2–C4–C5 112°, C2–C4–C9 112°, C5–C4–C9 106°, C4–C5–C6 105°, C5–C6–C7 104°, C6–C7–Br8 110°, C6–C7–C9 104°, Br8–C7–C9 110°, C4–C9–C7 105°

18
FC(F)[C@H]1CC[C@H](Br)C1
F -0.977 0.994 1.963
C -1.507 1.187 0.720
F -2.772 0.688 0.756
C -0.687 0.473 -0.319
C 0.787 0.948 -0.307
C 1.593 -0.269 0.154
C 0.786 -1.452 -0.349
Br 1.061 -1.670 -2.283
C -0.652 -1.049 -0.074
H -1.576 2.263 0.559
H -1.148 0.692 -1.282
H 1.089 1.240 -1.310
H 0.938 1.803 0.349
H 1.600 -0.321 1.245
H 2.623 -0.269 -0.197
H 1.071 -2.410 0.072
H -0.858 -1.259 0.977
H -1.373 -1.594 -0.674

## CC#C/C=C/C(=O)OCc1ccc(Cl)cc1

Bonds of each atom but hydrogen, with their lengths:
C1: C2 1.458, H17 1.088, H18 1.088, H19 1.088
C2: C1 1.458, C3 1.209
C3: C2 1.209, C4 1.420
C4: C3 1.420, C5 1.341, H20 1.084
C5: C4 1.341, C6 1.474, H21 1.079
C6: C5 1.474, O7 1.207, O8 1.346
O7: C6 1.207
O8: C6 1.346, C9 1.444
C9: O8 1.444, C10 1.499, H22 1.087, H23 1.087
C10: C9 1.499, C11 1.395, C16 1.393
C11: C10 1.395, C12 1.389, H24 1.082
C12: C11 1.389, C13 1.388, H25 1.080
C13: C12 1.388, Cl14 1.732, C15 1.388
Cl14: C13 1.732
C15: C13 1.388, C16 1.390, H26 1.080
C16: C10 1.393, C15 1.390, H27 1.080

Angles: C1–C2–C3 180°, C2–C3–C4 178°, C3–C4–C5 124°, C4–C5–C6 120°, C5–C6–O7 126°, C5–C6–O8 111°, O7–C6–O8 124°, C6–O8–C9 115°, O8–C9–C10 111°, C9–C10–C11 120°, C9–C10–C16 121°, C11–C10–C16 119°, C10–C11–C12 121°, C11–C12–C13 119°, C12–C13–Cl14 119°, C12–C13–C15 121°, Cl14–C13–C15 119°, C13–C15–C16 119°, C10–C16–C15 121°

27
CC#C/C=C/C(=O)OCc1ccc(Cl)cc1
C 4.347 -2.226 -4.343
C 3.660 -1.803 -3.129
C 3.087 -1.445 -2.127
C 2.429 -1.061 -0.929
C 1.710 0.063 -0.797
C 1.065 0.365 0.494
O 1.120 -0.324 1.484
O 0.399 1.533 0.428
C -0.305 1.912 1.630
C -1.664 1.282 1.686
C -2.730 1.866 1.001
C -3.993 1.289 1.023
C -4.183 0.116 1.741
Cl -5.755 -0.610 1.778
C -3.139 -0.483 2.432
C -1.879 0.104 2.398
H 4.955 -1.417 -4.742
H 4.995 -3.077 -4.142
H 3.628 -2.518 -5.106
H 2.514 -1.717 -0.070
H 1.581 0.764 -1.607
H -0.380 2.994 1.564
H 0.295 1.632 2.492
H -2.572 2.781 0.446
H -4.821 1.738 0.495
H -3.311 -1.396 2.982
H -1.053 -0.362 2.915